## Reaction enthalpies from bond strengths (calculated, gas phase, 298.15 K, bond dissociation enthalpies in kJ/mol, machine-learned potential, ±2 kJ/mol)

c1ccc(C2OCOO2)cc1 + chloromethane, CCl -> methane, C + Clc1ccccc1C1OCOO1: ΔH -16.8 kJ/mol
  broken: H-C in c1ccc(C2OCOO2)cc1 474.3, C-Cl in chloromethane, CCl 349.7
  formed: H-C in methane, C 438.0, C-Cl in Clc1ccccc1C1OCOO1 402.8